Computed reaction thermochemistry (gas phase, 298.15 K, from a machine-learned potential, ±0.7 kcal/mol)

reaction                                                                             type                                             reaction enthalpy (kcal/mol)
CCc1ncccc1CN + chlorine (ClCl) ⇌ CCc1nc(Cl)ccc1CN + hydrogen chloride (Cl)           chlorination of the aromatic ring                -31.1
CCc1ncccc1CN + chlorine (ClCl) ⇌ CCc1ncc(Cl)cc1CN + hydrogen chloride (Cl)           chlorination of the aromatic ring                -28.8
CCc1ncccc1CN + methane (C) ⇌ ethane (CC) + Cc1ncccc1CN                               exchange of groups with methane                  2.3
CCc1ncccc1CN + nitric acid (O[N+](=O)[O-]) ⇌ CCc1nc([N+](=O)[O-])ccc1CN + water (O)  nitration of the aromatic ring with nitric acid  -30.0
CCc1ncccc1CN + chlorine (ClCl) ⇌ CCc1ncccc1C(N)Cl + hydrogen chloride (Cl)           chlorination of a saturated carbon               -33.8
CCc1ncccc1CN + methane (C) ⇌ CCc1ncccc1C + methylamine (CN)                          exchange of groups with methane                  3.6
CCc1ncccc1CN + chlorine (ClCl) ⇌ CC(Cl)c1ncccc1CN + hydrogen chloride (Cl)           chlorination of a saturated carbon               -30.7
CCc1ncccc1CN + nitric acid (O[N+](=O)[O-]) ⇌ CCc1nccc([N+](=O)[O-])c1CN + water (O)  nitration of the aromatic ring with nitric acid  -27.4